Computed isomers (gas phase, 298.15 K)

**C11H18N2O3S2 (±0.3 kcal/mol)**

| isomer | relative enthalpy (kcal/mol) |
| --- | --- |
| CN([C@H]1CCSC1)[C@H]1COCS[C@@]1(C=O)/C=N\O | 0.7 |
| CN([C@H]1CCSC1)[C@@H]1COCS[C@]1(C=O)/C=N\O | 0.8 |
| CN([C@H]1CCSC1)[C@H]1COCS[C@]1(C=O)/C=N/O | 1.0 |
| CN([C@H]1CCSC1)[C@@H]1COCS[C@]1(C=O)/C=N/O | 0.0 |

**C8H8O3 (±0.2 kcal/mol)**

| isomer | relative enthalpy (kcal/mol) |
| --- | --- |
| C#C/C=C/C(=O)COC(C)=O | 0.0 |
| C#C/C=C\C(=O)COC(C)=O | 1.3 |

**C9H13Cl (±0.5 kcal/mol)**

| isomer | relative enthalpy (kcal/mol) |
| --- | --- |
| CC#CCC[C@H](Cl)C1CC1 | 11.8 |
| C#CCCC[C@H](Cl)C(=C)C | 7.9 |
| C#CC[C@H](Cl)CCC1CC1 | 16.6 |
| CC#C[C@H](Cl)CCC1CC1 | 16.1 |
| C=CCCC[C@H](Cl)C#CC | 10.4 |
| ClC/C=C/C=C/C1CCC1 | 0.0 |